**Computed bond dissociation enthalpies (isolated molecules, 298.15 K, ±0.5 kcal/mol)**

FC(F)C1C=CCC=C1:

| bond | radicals formed | bond dissociation enthalpy (kcal/mol) |
| --- | --- | --- |
| C-F | [F] (fluorine atom) + F[CH]C1C=CCC=C1 | 122.0 |
| C-C | F[CH]F + [CH]1C=CCC=C1 | 71.2 |
| C-H | F[C](F)C1C=CCC=C1 + [H] (hydrogen atom) | 102.4 |
| C-H | FC(F)[C]1C=CCC=C1 + [H] (hydrogen atom) | 76.7 |
| C-H | FC(F)C1[C]=CCC=C1 + [H] (hydrogen atom) | 111.0 |
| C-H | FC(F)C1C=[C]CC=C1 + [H] (hydrogen atom) | 110.1 |
| C-H | FC(F)C1C=C[CH]C=C1 + [H] (hydrogen atom) | 76.3 |

NCN1CCC(N)C1:

| bond | radicals formed | bond dissociation enthalpy (kcal/mol) |
| --- | --- | --- |
| C-N | [NH2] (amino radical) + [CH2]N1CCC(N)C1 | 79.9 |
| C-N | [CH2]N + NC1CC[N]C1 | 73.1 |
| C-N | NCN1C[CH]CC1 + [NH2] (amino radical) | 84.0 |
| N-H | [NH]CN1CCC(N)C1 + [H] (hydrogen atom) | 101.3 |
| C-H | N[CH]N1CCC(N)C1 + [H] (hydrogen atom) | 92.0 |
| C-H | NCN1[CH]CC(N)C1 + [H] (hydrogen atom) | 90.4 |
| C-H | NCN1C[CH]C(N)C1 + [H] (hydrogen atom) | 97.7 |
| C-H | NCN1CC[C](N)C1 + [H] (hydrogen atom) | 90.9 |
| N-H | [NH]C1CCN(CN)C1 + [H] (hydrogen atom) | 99.2 |
| C-H | NCN1[CH]C(N)CC1 + [H] (hydrogen atom) | 90.2 |

O=C(O)c1nonc1F:

| bond | radicals formed | bond dissociation enthalpy (kcal/mol) |
| --- | --- | --- |
| C-O | O=[C]c1nonc1F + [OH] (hydroxyl radical) | 109.9 |
| C-C | O=[C]O + Fc1[c]non1 | 107.6 |
| C-F | O=C(O)c1[c]non1 + [F] (fluorine atom) | 126.5 |
| O-H | [O]C(=O)c1nonc1F + [H] (hydrogen atom) | 112.8 |